Conformers of COC(=O)[C@@H]1C(=O)NC(=O)[C@@H]1Cc1ccccc1 (computed, gas phase, atoms numbered as in the SMILES, hydrogens last, from a machine-learned potential, ±0.004 eV)

conformer	shape	energy above the lowest (eV)
1	C1-O2-C3-O4 0°; O2-C3-C5-C6 -112°; C9-C11-C12-C13 -179°; C11-C12-C13-C14 120°	0.000
2	C1-O2-C3-O4 0°; O2-C3-C5-C6 -114°; C9-C11-C12-C13 -177°; C11-C12-C13-C14 122°	0.000
3	C1-O2-C3-O4 0°; O2-C3-C5-C6 50°; C9-C11-C12-C13 159°; C11-C12-C13-C14 96°	0.053
4	C1-O2-C3-O4 -1°; O2-C3-C5-C6 36°; C9-C11-C12-C13 -65°; C11-C12-C13-C14 -117°	0.073